Computed bond dissociation enthalpies of C#CCc1ccn[nH]1 (isolated molecules, 298.15 K, ±1.9 kJ/mol)

| bond | radicals formed | bond dissociation enthalpy (kJ/mol) |
| --- | --- | --- |
| C-H | [C]#CCc1ccn[nH]1 + hydrogen atom ([H]) | 559 |
| C-H | C#CCc1[c]cn[nH]1 + hydrogen atom ([H]) | 504 |
| C-H | C#CCc1c[c]n[nH]1 + hydrogen atom ([H]) | 490 |
| C-C | [C]#C + [CH2]c1ccn[nH]1 | 469 |
| N-H | C#CCC1=CC=N[N]1 + hydrogen atom ([H]) | 443 |
| C-C | C#C[CH2] + [c]1ccn[nH]1 | 414 |
| C-H | C#C[CH]c1ccn[nH]1 + hydrogen atom ([H]) | 331 |